Bond lengths and angles (computed, gas phase, atoms numbered as in the SMILES, hydrogens last)

**OB(O)[C@]1(Br)C[C@@H](OC(F)(F)F)[C@H]1F**

bond: length (Å)
O1-B2: 1.351
B2-O3: 1.362
B2-C4: 1.591
C4-Br5: 1.938
C4-C6: 1.555
C6-C7: 1.537
C7-O8: 1.419
O8-C9: 1.339
C9-F10: 1.339
C9-F11: 1.318
C9-F12: 1.338
C7-C13: 1.534
C13-F14: 1.368
C13-C4: 1.555

angle: value (degrees)
O1-B2-O3: 119.6
O1-B2-C4: 124.6
O3-B2-C4: 115.8
B2-C4-Br5: 110.4
B2-C4-C6: 113.7
B2-C4-C13: 113.5
Br5-C4-C6: 115.2
Br5-C4-C13: 114.5
C6-C4-C13: 88.1
C4-C6-C7: 87.1
C6-C7-O8: 118.3
C6-C7-C13: 89.5
O8-C7-C13: 112.9
C7-O8-C9: 114.6

**OB(O)[C@]1(Br)CCCOC1**

bond: length (Å)
O1-B2: 1.355
B2-O3: 1.354
B2-C4: 1.608
C4-Br5: 1.968
C4-C6: 1.531
C6-C7: 1.530
C7-C8: 1.518
C8-O9: 1.427
O9-C10: 1.423
C10-C4: 1.527

angle: value (degrees)
O1-B2-O3: 117.3
O1-B2-C4: 122.7
O3-B2-C4: 119.9
B2-C4-Br5: 108.9
B2-C4-C6: 112.2
B2-C4-C10: 112.8
Br5-C4-C6: 108.0
Br5-C4-C10: 106.3
C6-C4-C10: 108.4
C4-C6-C7: 109.6
C6-C7-C8: 110.1
C7-C8-O9: 111.2
C8-O9-C10: 111.1
O9-C10-C4: 109.4

**OB(O)[C@]1(Br)CCNCN1**

bond: length (Å)
O1-B2: 1.360
B2-O3: 1.359
B2-C4: 1.580
C4-Br5: 2.257
C4-C6: 1.514
C6-C7: 1.526
C7-N8: 1.461
N8-C9: 1.437
C9-N10: 1.466
N10-C4: 1.358

angle: value (degrees)
O1-B2-O3: 119.8
O1-B2-C4: 115.7
O3-B2-C4: 124.3
B2-C4-Br5: 90.2
B2-C4-C6: 120.9
B2-C4-N10: 115.3
Br5-C4-C6: 102.1
Br5-C4-N10: 110.4
C6-C4-N10: 113.6
C4-C6-C7: 111.7
C6-C7-N8: 112.4
C7-N8-C9: 110.8
N8-C9-N10: 112.4
C9-N10-C4: 118.6

**OB(O)[C@]1(C(F)(F)F)CC[C@H](N[C@H]2CS[C@@H]3CCCO[C@@H]3C2)C1**

bond: length (Å)
O1-B2: 1.360
B2-O3: 1.350
B2-C4: 1.612
C4-C5: 1.503
C5-F6: 1.343
C5-F7: 1.344
C5-F8: 1.350
C4-C9: 1.562
C9-C10: 1.528
C10-C11: 1.524
C11-N12: 1.472
N12-C13: 1.466
C13-C14: 1.531
C14-S15: 1.806
S15-C16: 1.829
C16-C17: 1.527
C17-C18: 1.521
C18-C19: 1.516
C19-O20: 1.420
O20-C21: 1.418
C21-C22: 1.514
C11-C23: 1.530
C23-C4: 1.563
C22-C13: 1.539
C21-C16: 1.533

angle: value (degrees)
O1-B2-O3: 116.8
O1-B2-C4: 125.0
O3-B2-C4: 118.1
B2-C4-C5: 113.1
B2-C4-C9: 109.6
B2-C4-C23: 111.4
C5-C4-C9: 109.3
C5-C4-C23: 108.5
C9-C4-C23: 104.6
C4-C5-F6: 112.0
C4-C5-F7: 113.2
C4-C5-F8: 112.3
F6-C5-F7: 106.5
F6-C5-F8: 106.3

**OB(O)[C@]1(C(F)(F)F)CC[C@H](N[C@@H]2CS[C@@H]3CCCO[C@@H]3C2)C1**

bond: length (Å)
O1-B2: 1.361
B2-O3: 1.348
B2-C4: 1.621
C4-C5: 1.506
C5-F6: 1.353
C5-F7: 1.340
C5-F8: 1.341
C4-C9: 1.545
C9-C10: 1.529
C10-C11: 1.545
C11-N12: 1.473
N12-C13: 1.476
C13-C14: 1.527
C14-S15: 1.806
S15-C16: 1.811
C16-C17: 1.525
C17-C18: 1.527
C18-C19: 1.518
C19-O20: 1.420
O20-C21: 1.423
C21-C22: 1.528
C11-C23: 1.544
C23-C4: 1.542
C22-C13: 1.525
C21-C16: 1.531

angle: value (degrees)
O1-B2-O3: 115.9
O1-B2-C4: 122.4
O3-B2-C4: 121.7
B2-C4-C5: 111.8
B2-C4-C9: 109.7
B2-C4-C23: 112.9
C5-C4-C9: 110.9
C5-C4-C23: 110.0
C9-C4-C23: 101.1
C4-C5-F6: 112.1
C4-C5-F7: 111.9
C4-C5-F8: 113.4
F6-C5-F7: 106.6
F6-C5-F8: 105.7

**OB(O)[C@]1(C(F)(F)F)CC[C@@H](N[C@H]2CS[C@H]3CCCO[C@@H]3C2)C1**

bond: length (Å)
O1-B2: 1.361
B2-O3: 1.360
B2-C4: 1.592
C4-C5: 1.504
C5-F6: 1.340
C5-F7: 1.357
C5-F8: 1.341
C4-C9: 1.572
C9-C10: 1.525
C10-C11: 1.530
C11-N12: 1.457
N12-C13: 1.456
C13-C14: 1.527
C14-S15: 1.807
S15-C16: 1.809
C16-C17: 1.523
C17-C18: 1.525
C18-C19: 1.518
C19-O20: 1.418
O20-C21: 1.421
C21-C22: 1.515
C11-C23: 1.536
C23-C4: 1.550
C22-C13: 1.528
C21-C16: 1.526

angle: value (degrees)
O1-B2-O3: 118.1
O1-B2-C4: 116.4
O3-B2-C4: 125.4
B2-C4-C5: 112.4
B2-C4-C9: 107.8
B2-C4-C23: 112.4
C5-C4-C9: 109.4
C5-C4-C23: 109.4
C9-C4-C23: 105.2
C4-C5-F6: 113.1
C4-C5-F7: 112.3
C4-C5-F8: 112.1
F6-C5-F7: 105.7
F6-C5-F8: 106.9